# Computed conformers (isolated molecules, atoms numbered as in the SMILES, hydrogens last, ±0.1 kcal/mol)

## CO[C@H](O)C(=O)OCBr

conformer: shape, energy above the lowest (kcal/mol)
- 1: C1-O2-C3-O4 60°; O2-C3-O4-H14 -107°; O2-C3-C5-O6 113°; C3-C5-O7-C8 175°; C5-O7-C8-Br9 -83°; hydrogen bond O4-H···O6 2.09 Å, 0.00
- 2: C1-O2-C3-O4 -68°; O2-C3-O4-H14 -82°; O2-C3-C5-O6 100°; C3-C5-O7-C8 176°; C5-O7-C8-Br9 -172°, 1.06
- 3: C1-O2-C3-O4 -164°; O2-C3-O4-H14 -62°; O2-C3-C5-O6 -97°; C3-C5-O7-C8 -173°; C5-O7-C8-Br9 83°, 2.09
- 4: C1-O2-C3-O4 61°; O2-C3-O4-H14 -108°; O2-C3-C5-O6 114°; C3-C5-O7-C8 178°; C5-O7-C8-Br9 -175°; hydrogen bond O4-H···O6 2.08 Å, 2.53

## CO[C@H](O)C(=O)OCC#N

- 1: C1-O2-C3-O4 -67°; O2-C3-O4-H15 -83°; O2-C3-C5-O6 101°; C3-C5-O7-C8 177°; C5-O7-C8-C9 79°, 0.00
- 2: C1-O2-C3-O4 -67°; O2-C3-O4-H15 -80°; O2-C3-C5-O6 98°; C3-C5-O7-C8 176°; C5-O7-C8-C9 178°, 0.04
- 3: C1-O2-C3-O4 -67°; O2-C3-O4-H15 -80°; O2-C3-C5-O6 100°; C3-C5-O7-C8 177°; C5-O7-C8-C9 -78°, 0.25
- 4: C1-O2-C3-O4 -70°; O2-C3-O4-H15 -64°; O2-C3-C5-O6 -100°; C3-C5-O7-C8 -179°; C5-O7-C8-C9 -176°, 1.36
- 5: C1-O2-C3-O4 60°; O2-C3-O4-H15 -108°; O2-C3-C5-O6 113°; C3-C5-O7-C8 179°; C5-O7-C8-C9 77°; hydrogen bond O4-H···O6 2.10 Å, 1.58